Bonds broken and formed, computed (gas phase, 298.15 K, bond dissociation enthalpies in kJ/mol, from a machine-learned potential, ±2 kJ/mol):

CNS(=O)(=O)CC#N + OO -> O + N#CCS(=O)(=O)NCO: ΔH -284.5 kJ/mol
  broken: H-C in CNS(=O)(=O)CC#N 401.9, O-O in OO 209.5
  formed: H-O in O 496.4, C-O in N#CCS(=O)(=O)NCO 399.5

O=C(OCc1ccccc1)C(O)Br + O -> O=C(O)OCc1ccccc1 + OCBr: ΔH 1.6 kJ/mol
  broken: C-C in O=C(OCc1ccccc1)C(O)Br 373.3, O-H in O 496.4
  formed: C-O in O=C(O)OCc1ccccc1 466.5, C-H in OCBr 401.6